Calculated torsional energies (gas phase, the rest relaxed at each angle, atoms numbered as in the SMILES, hydrogens last, from a machine-learned potential, ±0.1 kcal/mol)

C=Cc1cccc(-c2ccc(C#N)cc2)c1:

C1-C2-C3-C4 angle (degrees): torsional energy (kcal/mol)
-120: 1.9
-60: 2.0
0: 0.0
60: 2.0
120: 1.9
180: 0.0

CC(C)CO[SiH3]:

C1-C2-C4-O5 angle (degrees): torsional energy (kcal/mol)
-120: 4.0
-60: 0.0
0: 5.3
60: 0.0
120: 4.0
180: 0.0

O=c1cc(-c2cccs2)oc2ccccc12:

C3-C4-C5-C6 angle (degrees): torsional energy (kcal/mol)
-120: 2.9
-60: 2.6
0: 0.1
60: 2.6
120: 2.9
180: 0.0